**Calculated deprotonation enthalpies (gas phase, 298.15 K, ±0.02 eV)**

CC(=O)Nc1cnc(C=Cn2nc3c(n2)C(NN)CC3)[nH]1:

ion formed: atom | deprotonation enthalpy (eV)
CC(=O)[N-]c1cnc(C=Cn2nc3c(n2)C(NN)CC3)[nH]1: N | 14.508
CC(=O)Nc1cnc(C=Cn2nc3c(n2)C(NN)CC3)[n-]1: N | 14.638
[CH2-]C(=O)Nc1cnc(C=Cn2nc3c(n2)C(NN)CC3)[nH]1: C | 15.402
CC(=O)Nc1cnc(C=Cn2nc3c(n2)C([N-]N)CC3)[nH]1: N | 16.262
CC(=O)Nc1cnc(C=Cn2nc3c(n2)C(N[NH-])CC3)[nH]1: N | 16.682

O=C1CNC(=O)N1:

O=C1CNC(=O)[N-]1: N | 14.820
O=C1C[N-]C(=O)N1: N | 15.039
O=c1[cH-][nH]c(=O)[nH]1: C | 15.572

Nc1ccc(C2=CC(Br)C2)cc1:

[NH-]c1ccc(C2=CC(Br)C2)cc1: N | 15.229

N#CCOC=CCCl:

N#C[CH-]OC=CCCl: C | 15.638